**Reaction enthalpies from bond strengths, calculated (gas phase, 298.15 K, bond dissociation enthalpies in kcal/mol, machine-learned potential, ±0.6 kcal/mol)**

CC(C)(C)CNCCN + chloromethane, CCl → CNCCN + CC(C)(C)CCl
Broken: N-C in CC(C)(C)CNCCN 82.6, C-Cl in chloromethane, CCl 83.6
Formed: N-C in CNCCN 80.9, C-Cl in CC(C)(C)CCl 86.1
ΔH = 166.2 - 167.0 = -0.8 kcal/mol

CC(=O)OC1CCCC(C=O)C1 + chlorine, ClCl → hydrogen chloride, Cl + CC(=O)OC1CCC(Cl)C(C=O)C1
Broken: H-C in CC(=O)OC1CCCC(C=O)C1 99.5, Cl-Cl in chlorine, ClCl 57.8
Formed: H-Cl in hydrogen chloride, Cl 103.0, C-Cl in CC(=O)OC1CCC(Cl)C(C=O)C1 84.3
ΔH = 157.3 - 187.3 = -30.0 kcal/mol